Interaction energies, computed (gas phase, molecules kept rigid in the shapes that they have in contact, zero with the same shapes far apart, machine-learned potential, ±0.004 eV)

**C=C=CC and uracil, O=c1cc[nH]c(=O)[nH]1, C···H**

{"distance_angstrom": 1.99, "interaction_energy_ev": -0.105}
{"distance_angstrom": 2.19, "interaction_energy_ev": -0.247}
{"distance_angstrom": 2.39, "interaction_energy_ev": -0.279}
{"distance_angstrom": 2.59, "interaction_energy_ev": -0.262}
{"distance_angstrom": 2.79, "interaction_energy_ev": -0.226}
{"distance_angstrom": 3.09, "interaction_energy_ev": -0.168}
{"distance_angstrom": 3.39, "interaction_energy_ev": -0.121}
{"distance_angstrom": 3.89, "interaction_energy_ev": -0.068}
{"distance_angstrom": 4.39, "interaction_energy_ev": -0.039}
{"distance_angstrom": 5.39, "interaction_energy_ev": -0.014}
{"distance_angstrom": 6.39, "interaction_energy_ev": -0.006}
{"distance_angstrom": 8.39, "interaction_energy_ev": -0.001}

**thiophene, c1ccsc1 and 2-pyridone, O=c1cccc[nH]1, S···N**

{"distance_angstrom": 3.27, "interaction_energy_ev": -0.158}
{"distance_angstrom": 3.47, "interaction_energy_ev": -0.246}
{"distance_angstrom": 3.67, "interaction_energy_ev": -0.267}
{"distance_angstrom": 3.87, "interaction_energy_ev": -0.254}
{"distance_angstrom": 4.07, "interaction_energy_ev": -0.228}
{"distance_angstrom": 4.37, "interaction_energy_ev": -0.183}
{"distance_angstrom": 4.67, "interaction_energy_ev": -0.142}
{"distance_angstrom": 5.17, "interaction_energy_ev": -0.092}
{"distance_angstrom": 5.67, "interaction_energy_ev": -0.060}
{"distance_angstrom": 6.67, "interaction_energy_ev": -0.028}
{"distance_angstrom": 7.67, "interaction_energy_ev": -0.015}
{"distance_angstrom": 9.67, "interaction_energy_ev": -0.005}

**CC#CC#CC and furan, c1ccoc1, C···C**

{"distance_angstrom": 2.96, "interaction_energy_ev": -0.051}
{"distance_angstrom": 3.16, "interaction_energy_ev": -0.119}
{"distance_angstrom": 3.36, "interaction_energy_ev": -0.133}
{"distance_angstrom": 3.56, "interaction_energy_ev": -0.125}
{"distance_angstrom": 3.76, "interaction_energy_ev": -0.108}
{"distance_angstrom": 4.06, "interaction_energy_ev": -0.081}
{"distance_angstrom": 4.36, "interaction_energy_ev": -0.059}
{"distance_angstrom": 4.86, "interaction_energy_ev": -0.034}
{"distance_angstrom": 5.36, "interaction_energy_ev": -0.020}
{"distance_angstrom": 6.36, "interaction_energy_ev": -0.008}
{"distance_angstrom": 7.36, "interaction_energy_ev": -0.004}
{"distance_angstrom": 9.36, "interaction_energy_ev": -0.001}

**C=C(O)COC and methane, C, O···C**

{"distance_angstrom": 3.11, "interaction_energy_ev": -0.026}
{"distance_angstrom": 3.31, "interaction_energy_ev": -0.061}
{"distance_angstrom": 3.51, "interaction_energy_ev": -0.069}
{"distance_angstrom": 3.71, "interaction_energy_ev": -0.065}
{"distance_angstrom": 3.91, "interaction_energy_ev": -0.056}
{"distance_angstrom": 4.21, "interaction_energy_ev": -0.041}
{"distance_angstrom": 4.51, "interaction_energy_ev": -0.029}
{"distance_angstrom": 5.01, "interaction_energy_ev": -0.016}
{"distance_angstrom": 5.51, "interaction_energy_ev": -0.009}
{"distance_angstrom": 6.51, "interaction_energy_ev": -0.003}
{"distance_angstrom": 7.51, "interaction_energy_ev": -0.002}
{"distance_angstrom": 9.51, "interaction_energy_ev": 0.000}

**CC(=S)CCl and bromomethane, CBr, C···Br**

{"distance_angstrom": 3.32, "interaction_energy_ev": -0.096}
{"distance_angstrom": 3.52, "interaction_energy_ev": -0.155}
{"distance_angstrom": 3.72, "interaction_energy_ev": -0.168}
{"distance_angstrom": 3.92, "interaction_energy_ev": -0.159}
{"distance_angstrom": 4.12, "interaction_energy_ev": -0.141}
{"distance_angstrom": 4.42, "interaction_energy_ev": -0.111}
{"distance_angstrom": 4.72, "interaction_energy_ev": -0.085}
{"distance_angstrom": 5.22, "interaction_energy_ev": -0.053}
{"distance_angstrom": 5.72, "interaction_energy_ev": -0.033}
{"distance_angstrom": 6.72, "interaction_energy_ev": -0.015}
{"distance_angstrom": 7.72, "interaction_energy_ev": -0.008}
{"distance_angstrom": 9.72, "interaction_energy_ev": -0.003}

**CC(C)[P@@H]CF and hydrogen chloride, Cl, P···H**

{"distance_angstrom": 2.05, "interaction_energy_ev": -0.114}
{"distance_angstrom": 2.25, "interaction_energy_ev": -0.195}
{"distance_angstrom": 2.45, "interaction_energy_ev": -0.214}
{"distance_angstrom": 2.65, "interaction_energy_ev": -0.203}
{"distance_angstrom": 2.85, "interaction_energy_ev": -0.179}
{"distance_angstrom": 3.15, "interaction_energy_ev": -0.139}
{"distance_angstrom": 3.45, "interaction_energy_ev": -0.103}
{"distance_angstrom": 3.95, "interaction_energy_ev": -0.062}
{"distance_angstrom": 4.45, "interaction_energy_ev": -0.038}
{"distance_angstrom": 5.45, "interaction_energy_ev": -0.015}
{"distance_angstrom": 6.45, "interaction_energy_ev": -0.006}
{"distance_angstrom": 8.45, "interaction_energy_ev": -0.002}